Geometry, calculated (gas phase, Å, at the energy minimum)

**C[Si](C)(C)C#CCc1ccc(C#N)cc1, C13H15NSi**

Rotational constants (GHz): 1.239, 0.187, 0.171

30
C[Si](C)(C)C#CCc1ccc(C#N)cc1 C13H15NSi
H 0.646 0.810 -3.181
C 3.107 2.468 -1.814
H 2.281 3.160 -1.975
H 3.681 2.823 -0.957
H 1.102 -0.857 -2.821
H -3.209 -1.902 -0.577
H -2.261 0.214 3.785
C -2.997 -1.437 0.374
H 0.238 0.262 2.893
H 4.582 -0.460 -2.043
C -2.467 -0.249 2.828
H -1.112 -0.623 -0.248
C -1.822 -0.719 0.561
H -0.560 1.701 2.305
C -3.910 -1.558 1.420
C 3.902 -0.424 -1.191
C 1.378 0.741 -0.065
Si 2.485 0.736 -1.529
H 3.540 -1.435 -1.004
H 4.470 -0.104 -0.318
N -6.108 -2.889 1.074
C -3.642 -0.961 2.654
C -0.283 0.681 2.030
H 3.754 2.503 -2.691
C 1.491 0.148 -2.991
C -1.547 -0.118 1.785
C -5.125 -2.295 1.229
H 2.107 0.121 -3.891
H -4.352 -1.060 3.462
C 0.632 0.724 0.895

**C[Si](C)(C)CC#CC=O, C7H12OSi**

Rotational constants (GHz): 2.700, 0.578, 0.569

21
C[Si](C)(C)CC#CC=O C7H12OSi
H 0.628 2.015 -0.719
C 1.178 -0.222 1.560
H 1.061 -2.157 -3.957
C -0.029 1.158 -0.879
O 2.929 -1.948 -3.238
Si -0.418 0.365 0.805
H -1.134 -1.807 -0.130
C 1.754 -1.653 -3.268
H -2.137 2.048 1.410
H -1.468 1.280 2.847
H 1.874 0.604 1.709
H -1.840 -1.545 1.466
C -1.216 1.678 1.863
C -1.585 -1.059 0.523
C 1.155 -0.646 -2.429
C 0.606 0.202 -1.761
H 0.999 -0.687 2.531
H -0.957 1.527 -1.321
H 1.664 -0.958 0.919
H -2.515 -0.724 0.059
H -0.549 2.528 2.010